Computed effects of one substituent (isolated molecules, 298.15 K, from a machine-learned potential, ±0.6 kcal/mol)

**Bond dissociation enthalpy**

| substituent | molecule | product | bond dissociation enthalpy (kcal/mol) |
| --- | --- | --- | --- |
| methyl | CSc1ccc2cccc(C)c2c1 | CSc1c[c]c2cccc(C)c2c1 + [H] | 112.7 |
| tert-butyl | CSc1ccc2cccc(C(C)(C)C)c2c1 | CSc1c[c]c2cccc(C(C)(C)C)c2c1 + [H] | 112.8 |
| dimethylamino | CSc1ccc2cccc(N(C)C)c2c1 | CSc1c[c]c2cccc(N(C)C)c2c1 + [H] | 113.0 |
| formyl | CSc1ccc2cccc(C=O)c2c1 | CSc1c[c]c2cccc(C=O)c2c1 + [H] | 113.1 |
| hydroxy | CSc1ccc2cccc(O)c2c1 | CSc1c[c]c2cccc(O)c2c1 + [H] | 113.1 |
| methylsulfonyl | CSc1ccc2cccc(S(C)(=O)=O)c2c1 | CSc1c[c]c2cccc(S(C)(=O)=O)c2c1 + [H] | 113.2 |
| trifluoromethyl | CSc1ccc2cccc(C(F)(F)F)c2c1 | CSc1c[c]c2cccc(C(F)(F)F)c2c1 + [H] | 113.3 |
| fluoro | CSc1ccc2cccc(F)c2c1 | CSc1c[c]c2cccc(F)c2c1 + [H] | 113.3 |

**Proton affinity**

| substituent | molecule | product | proton affinity (kcal/mol) |
| --- | --- | --- | --- |
| formyl | COC(=O)c1ccc2ccc(C=O)cc2n1 | COC(=O)c1ccc2ccc(C=O)cc2[nH+]1 | 224.7 |
| carboxy | COC(=O)c1ccc2ccc(C(=O)O)cc2n1 | COC(=O)c1ccc2ccc(C(=O)O)cc2[nH+]1 | 226.7 |
| bromo | COC(=O)c1ccc2ccc(Br)cc2n1 | COC(=O)c1ccc2ccc(Br)cc2[nH+]1 | 227.6 |
| H | COC(=O)c1ccc2ccccc2n1 | COC(=O)c1ccc2ccccc2[nH+]1 | 230.3 |
| tert-butyl | COC(=O)c1ccc2ccc(C(C)(C)C)cc2n1 | COC(=O)c1ccc2ccc(C(C)(C)C)cc2[nH+]1 | 234.2 |
| cyclopropyl | COC(=O)c1ccc2ccc(C3CC3)cc2n1 | COC(=O)c1ccc2ccc(C3CC3)cc2[nH+]1 | 234.6 |
| aminomethyl | COC(=O)c1ccc2ccc(CN)cc2n1 | COC(=O)c1ccc2ccc(CN)cc2[nH+]1 | 234.8 |
| amino | COC(=O)c1ccc2ccc(N)cc2n1 | COC(=O)c1ccc2ccc(N)cc2[nH+]1 | 238.4 |